Bond strengths of CC(O)CCC(=O)O, computed (isolated molecules, 298.15 K, ±0.5 kcal/mol):

bond	radicals formed	bond dissociation enthalpy (kcal/mol)
C-C	methyl radical ([CH3]) + O=C(O)CC[CH]O	85.2
C-C	C[CH]O + [CH2]CC(=O)O	87.6
C-C	[CH2]C(C)O + [CH2]C(=O)O	87.9
C-H	C[C](O)CCC(=O)O + hydrogen atom ([H])	92.6
C-C	[CH2]CC(C)O + O=[C]O	93.6
C-H	CC(O)C[CH]C(=O)O + hydrogen atom ([H])	93.9
C-O	C[CH]CCC(=O)O + hydroxyl radical ([OH])	96.8
C-H	CC(O)[CH]CC(=O)O + hydrogen atom ([H])	99.4
C-H	[CH2]C(O)CCC(=O)O + hydrogen atom ([H])	102.6
O-H	CC([O])CCC(=O)O + hydrogen atom ([H])	105.9
C-O	CC(O)CC[C]=O + hydroxyl radical ([OH])	109.9
O-H	CC(O)CCC([O])=O + hydrogen atom ([H])	109.9